Reaction enthalpies from bond strengths (calculated, isolated molecules, 298.15 K, bond dissociation enthalpies in kcal/mol, machine-learned potential, ±0.6 kcal/mol)

O=CC(CCl)Cc1ccc([N+](=O)[O-])cc1 + hydrogen, [H][H] → O=[NH+][O-] + O=CC(CCl)Cc1ccccc1: ΔH -5.5 kcal/mol
  broken: N-C in O=CC(CCl)Cc1ccc([N+](=O)[O-])cc1 73.8, H-H in hydrogen, [H][H] 104.1
  formed: N-H in O=[NH+][O-] 70.4, C-H in O=CC(CCl)Cc1ccccc1 113.0

O=CC(CF)c1ccc(Cl)cc1 + hydrogen peroxide, OO → O=CC(O)c1ccc(Cl)cc1 + OCF: ΔH -59.2 kcal/mol
  broken: C-C in O=CC(CF)c1ccc(Cl)cc1 72.5, O-O in hydrogen peroxide, OO 50.1
  formed: C-O in O=CC(O)c1ccc(Cl)cc1 78.7, C-O in OCF 103.1